Calculated positions (nm) and forces (kJ/mol/nm, ±9), distorted molecules. Atoms in the order of the SMILES, hydrogens last

CC(C)(C)/C=C/C=N/CCl:

Energy above the relaxed shape: 22.8 kJ/mol

24
positions, forces
C 0.1739 0.1748 -0.1047 -1435 4136 3449
C 0.0281 0.1540 -0.0516 398 -395 -454
C -0.0654 0.1484 -0.1718 -80 6 49
C -0.0155 0.2672 0.0422 297 6 -159
C 0.0282 0.0259 0.0267 -58 17 16
C -0.0423 -0.0849 0.0007 -4 -42 19
C -0.0319 -0.2025 0.0854 0 9 -18
N -0.0988 -0.3085 0.0612 5 -1 8
C -0.0793 -0.4165 0.1536 -38 7 0
Cl 0.0042 -0.5517 0.0718 4 -11 -4
H 0.2403 0.1853 -0.0150 -264 -346 -797
H 0.1758 0.2765 -0.1518 118 -894 32
H 0.2049 0.1027 -0.1672 1018 -2461 -2110
H -0.0363 0.0695 -0.2410 -4 -19 -13
H -0.1686 0.1309 -0.1411 -18 -4 -12
H -0.0620 0.2433 -0.2255 4 1 1
H 0.0503 0.2737 0.1288 8 8 26
H -0.1173 0.2511 0.0776 24 -41 -35
H -0.0121 0.3627 -0.0103 -1 22 6
H 0.0938 0.0254 0.1136 -5 0 -6
H -0.1096 -0.0924 -0.0836 -2 3 -5
H 0.0362 -0.1958 0.1711 3 -1 7
H -0.1756 -0.4553 0.1854 21 -2 0
H -0.0181 -0.3902 0.2401 4 3 0

O=C[C@H]1COC(=O)[C@@H]1Cl:

Energy above the relaxed shape: 589.9 kJ/mol

14
positions, forces
O -0.1548 -0.0040 0.1868 1464 -1700 -1495
C -0.1276 0.0548 0.0819 -2258 1539 3832
C -0.0357 0.0176 -0.0473 -8825 4084 4255
C 0.0677 0.1163 -0.0306 -14 -1659 -9981
O 0.1565 0.0440 0.0250 7152 1652 3580
C 0.1349 -0.0754 0.0372 1380 -12813 4675
O 0.2093 -0.1672 0.0998 -3256 5189 -3316
C -0.0132 -0.1193 -0.0281 4641 550 -164
Cl 0.0296 -0.1676 -0.1903 217 -1626 -1109
H -0.1883 0.1509 0.1054 1349 48 -2456
H -0.1192 0.0452 -0.1023 -832 424 -2545
H 0.0671 0.2093 0.0038 -1019 3606 1411
H 0.1062 0.1194 -0.1644 -627 802 3256
H -0.0886 -0.1772 0.0250 630 -97 56